## Calculated enthalpies of isomers (gas phase, 298.15 K)

### C8H9ClO (±0.5 kcal/mol)

isomer: ΔH relative to the lowest isomer listed (kcal/mol)
C#CCC(=C)CO/C=C\Cl: 82.0
C#CC(=C)CO/C=C/CCl: 78.4
Cl[C@H]1C=C[C@H]([C@@H]2CO2)C=C1: 50.5
ClC[C@@H]1C[C@H]1c1ccco1: 35.6
O=C[C@H]1C=C[C@@H](CCl)C=C1: 29.4
CC(=O)[C@H]1C=C[C@H](Cl)C=C1: 22.5
C[C@@H](O)c1ccc(Cl)cc1: 1.8
Cc1ccc([C@@H](O)Cl)cc1: 0.0

### C8H11FO2 (±0.2 kcal/mol)

C=CO[C@@H](F)/C=C\CC(C)=O: 1.0
C=CO[C@@H](F)/C=C/CC(C)=O: 0.0

### C7H13NO3 (±0.2 kcal/mol)

CC(=O)NC/C(O)=C/CCO: 1.4
CC(=O)NC/C(O)=C\CCO: 0.0

### C9H13ClN2O3S (±0.3 kcal/mol)

COC(=O)[C@@]1(Cl)SN[C@@H]2[C@@H]1CC[C@@]2(N)C=O: 5.5
COC(=O)[C@@]1(Cl)SN[C@H]2[C@@H]1CC[C@@]2(N)C=O: 1.3
COC(=O)[C@@]1(Cl)SN[C@@H]2[C@H]1CC[C@@]2(N)C=O: 0.8
COC(=O)[C@@]1(Cl)SN[C@@H]2[C@H]1CC[C@]2(N)C=O: 0.0

### C9H12O3S2 (±0.2 kcal/mol)

CC(=O)O[C@@H](Cc1cccs1)[S@](C)=O: 1.0
CC(=O)O[C@@H](Cc1cccs1)[S@@](C)=O: 0.0

### C5H12BFN2O2 (±0.2 kcal/mol)

CN[C@@H]1C[C@@H](B(O)O)[C@H](F)N1: 4.9
CN[C@@H]1C[C@H](B(O)O)[C@@H](F)N1: 0.5
CN[C@@H]1C[C@H](B(O)O)[C@H](F)N1: 0.2
CN[C@@H]1C[C@@H](B(O)O)[C@@H](F)N1: 0.0